Tautomeric equilibria, computed (isolated molecules, 298.15 K, from a machine-learned potential, ±0.9 kcal/mol)

tautomer A: tautomer B; ΔH (A to B) (kcal/mol); ΔG (A to B) (kcal/mol)
- COC(=O)c1c(Br)cc2ncc(S(C)(=O)=O)c(O)c2c1OC: COC(=O)c1c(Br)cc2c(c1OC)C(=O)C(S(C)(=O)=O)C=N2; 15.2; 14.5
- COC(=O)c1c(Br)cc2ncc(S(C)(=O)=O)c(O)c2c1OC: COC(=O)c1c(Br)cc2[nH]cc(S(C)(=O)=O)c(=O)c2c1OC; 1.4; 0.8
- COC(=O)c1c(Br)cc2ncc(S(C)(=O)=O)c(O)c2c1OC: COC(=O)C1C(Br)=CC2=NC=C(S(C)(=O)=O)C(=O)C2=C1OC; 27.2; 27.1
- COC(=O)c1c(N)c(CCO)c(C)c(SC)c1NC(C)=O: C=c1c(CCO)c(N)c(=C(O)OC)c(NC(C)=O)c1SC; 46.5; 46.1
- COC(=O)c1c(N)c(CCO)c(C)c(SC)c1NC(C)=O: C=C(O)N=C1C(SC)=C(C)C(CCO)=C(N)C1C(=O)OC; 49.7; 49.5
- COC(=O)c1c(N)c(CCO)c(C)c(SC)c1NC(C)=O: C=C(O)NC1=C(SC)C(C)=C(CCO)C(=N)C1C(=O)OC; 49.5; 49.4
- COC(=O)c1c(NN)ncc(NOC(F)[N+](=O)[O-])c1N: COC(=O)C1C(=N)C(NOC(F)=[N+]([O-])O)=CNC1=NN; 44.9; 44.4
- COC(=O)c1c(NN)ncc(NOC(F)[N+](=O)[O-])c1N: COC(O)=C1C(=N)C(NOC(F)[N+](=O)[O-])C=NC1=NN; 35.2; 36.7
- COC(=O)c1c(NN)ncc(NOC(F)[N+](=O)[O-])c1N: COC(=O)C1C(=N)C(NOC(F)[N+](=O)[O-])=CNC1=NN; 25.3; 25.1
- COC(=O)c1c(NN)ncc(NOC(F)[N+](=O)[O-])c1N: COC(=O)c1c(NN)[nH]cc(NOC(F)[N+](=O)[O-])c1=N; 11.7; 12.3